# Calculated reaction enthalpies from bond strengths (isolated molecules, 298.15 K, bond dissociation enthalpies in kJ/mol, from a machine-learned potential, ±1.9 kJ/mol)

N#CC(O)CC(F)F + hydrogen, [H][H] → N#CCCC(F)F + water, O
Broken: C-O in N#CC(O)CC(F)F 356.8, H-H in hydrogen, [H][H] 435.4
Formed: C-H in N#CCCC(F)F 392.2, O-H in water, O 496.4
ΔH = 792.2 - 888.6 = -96.4 kJ/mol